Relaxed molecules, calculated positions (bohr). Atoms in the order of the SMILES, hydrogens last

Positions:
C1 1.638 5.242 -3.609
C2 1.616 5.441 -0.773
O3 0.501 7.101 0.335
C4 3.015 3.383 0.666
C5 1.360 1.068 0.846
C6 1.972 -1.157 -0.407
C7 0.399 -3.266 -0.271
C8 -1.824 -3.167 1.118
C9 -3.624 -5.381 1.303
C10 -2.685 -7.670 0.078
N11 -1.908 -9.457 -0.909
C12 -2.446 -0.934 2.381
C13 -0.875 1.157 2.248
H14 0.331 6.595 -4.425
H15 1.144 3.328 -4.189
H16 3.544 5.619 -4.296
H17 3.450 4.114 2.540
H18 4.768 2.909 -0.304
H19 3.697 -1.262 -1.497
H20 0.917 -4.983 -1.252
H21 -5.434 -4.899 0.442
H22 -4.002 -5.825 3.280
H23 -4.173 -0.834 3.474
H24 -1.385 2.881 3.223

Bonds of each atom but hydrogen, with their lengths:
C1: C2 2.843, H14 2.051, H15 2.060, H16 2.061
C2: C1 2.843, O3 2.286, C4 2.875
O3: C2 2.286
C4: C2 2.875, C5 2.851, H17 2.058, H18 2.059
C5: C4 2.851, C6 2.626, C13 2.640
C6: C5 2.626, C7 2.635, H19 2.043
C7: C6 2.635, C8 2.623, H20 2.044
C8: C7 2.623, C9 2.859, C12 2.640
C9: C8 2.859, C10 2.761, H21 2.061, H22 2.061
C10: C9 2.761, N11 2.184
N11: C10 2.184
C12: C8 2.640, C13 2.619, H23 2.046
C13: C5 2.640, C12 2.619, H24 2.045

Double bond: C2=O3
Triple bond: C10#N11
Aromatic bonds: C5:C6, C5:C13, C6:C7, C7:C8, C8:C12, C12:C13

SMILES: CC(=O)Cc1ccc(CC#N)cc1


Positions:
C1 -3.177 -3.042 2.886
C2 -0.820 -2.970 1.990
C3 0.343 -5.142 0.593
C4 0.810 -0.652 2.315
C5 1.223 0.649 -0.186
N6 3.175 0.377 -1.580
O7 4.966 -1.273 -0.494
C8 -0.825 2.396 -1.123
C9 -0.778 2.780 -3.972
C10 -0.649 4.935 0.248
H11 -3.981 -1.458 3.898
H12 -4.350 -4.698 2.641
H13 2.022 -5.816 1.581
H14 -0.989 -6.696 0.403
H15 0.963 -4.559 -1.284
H16 -0.129 0.663 3.591
H17 2.628 -1.173 3.124
H18 6.298 -1.224 -1.722
H19 -2.616 1.502 -0.601
H20 -0.933 0.989 -4.972
H21 0.977 3.676 -4.557
H22 -2.350 3.985 -4.536
H23 -0.675 4.716 2.297
H24 -2.234 6.141 -0.279
H25 1.096 5.896 -0.273

Bonds of each atom but hydrogen, with their lengths:
C1: C2 2.523, H11 2.044, H12 2.044
C2: C1 2.523, C3 2.832, C4 2.852
C3: C2 2.832, H13 2.061, H14 2.056, H15 2.061
C4: C2 2.852, C5 2.849, H16 2.059, H17 2.057
C5: C4 2.849, N6 2.414, C8 2.850
N6: C5 2.414, O7 2.666
O7: N6 2.666, H18 1.812
C8: C5 2.850, C9 2.875, C10 2.891, H19 2.069
C9: C8 2.875, H20 2.057, H21 2.055, H22 2.059
C10: C8 2.891, H23 2.061, H24 2.060, H25 2.059

Double bonds: C1=C2, C5=N6

C5=N6 E: C8 and O7 on opposite sides

SMILES: C=C(C)C/C(=N\O)C(C)C